Heats of reaction (computed, isolated molecules, 298.15 K, from a machine-learned potential, ±3 kJ/mol):

{"reaction": "COc1ccc(C2CCC2=O)cc1 + chlorine (ClCl) → COc1ccc(C2C(=O)CC2Cl)cc1 + hydrogen chloride (Cl)", "delta_h_kj_per_mol": -125.5}
{"reaction": "COc1ccc(C2CCC2=O)cc1 + hydrogen ([H][H]) → COc1ccc(C2CCC2O)cc1", "delta_h_kj_per_mol": -59.9}
{"reaction": "COc1ccc(C2CCC2=O)cc1 + hydroxylamine (NO) → COc1ccc(C2CCC2=NO)cc1 + water (O)", "delta_h_kj_per_mol": -32.5}
{"reaction": "COc1ccc(C2CCC2=O)cc1 + chlorine (ClCl) → COc1ccc(C2(Cl)CCC2=O)cc1 + hydrogen chloride (Cl)", "delta_h_kj_per_mol": -122.5}